## Bond dissociation enthalpy by substituent (calculated, gas phase, 298.15 K, machine-learned potential, ±0.02 eV)

substituent  molecule                   product                             bond dissociation enthalpy (eV)
cyclopropyl  O=C(CC1CC1)OCC1CC1         O=C(CC1CC1)O[CH]C1CC1 + [H]         4.174
H            CC(=O)OCC1CC1              CC(=O)O[CH]C1CC1 + [H]              4.177
tert-butyl   CC(C)(C)CC(=O)OCC1CC1      CC(C)(C)CC(=O)O[CH]C1CC1 + [H]      4.181
isopropyl    CC(C)CC(=O)OCC1CC1         CC(C)CC(=O)O[CH]C1CC1 + [H]         4.186
nitro        O=C(C[N+](=O)[O-])OCC1CC1  O=C(C[N+](=O)[O-])O[CH]C1CC1 + [H]  4.190
fluoro       O=C(CF)OCC1CC1             O=C(CF)O[CH]C1CC1 + [H]             4.194
acetoxy      CC(=O)OCC(=O)OCC1CC1       CC(=O)OCC(=O)O[CH]C1CC1 + [H]       4.199
methyl       CCC(=O)OCC1CC1             CCC(=O)O[CH]C1CC1 + [H]             4.204